## Electron affinities of radicals (computed, gas phase, 298.15 K, machine-learned potential, ±2 kJ/mol)

radical: anion; electron affinity (kJ/mol)
[NH]C(CC=O)CC1CC1: [NH-]C(CC=O)CC1CC1; 130.9
NC([CH]C=O)CC1CC1: NC([CH-]C=O)CC1CC1; 188.7